Computed bonds broken and formed (gas phase, 298.15 K, bond dissociation enthalpies in kcal/mol, from a machine-learned potential, ±0.5 kcal/mol)

Nc1nc(C2CC2)cs1 + hydrogen peroxide, OO → hydroxylamine, NO + Oc1nc(C2CC2)cs1; broken N-C in Nc1nc(C2CC2)cs1 103.6, O-O in hydrogen peroxide, OO 50.1; formed N-O in hydroxylamine, NO 63.6, C-O in Oc1nc(C2CC2)cs1 111.3; ΔH 153.7 - 174.9 = -21.2 kcal/mol